Reaction enthalpies from bond strengths (computed, isolated molecules, 298.15 K, bond dissociation enthalpies in kJ/mol, from a machine-learned potential, ±2 kJ/mol):

CC1C(=O)NC1C(N)=O + N -> NN + CC1C(=O)NC1C=O; broken N-C in CC1C(=O)NC1C(N)=O 423.5, N-H in N 448.6; formed N-N in NN 273.5, C-H in CC1C(=O)NC1C=O 376.6; ΔH 872.1 - 650.1 = 222.0 kJ/mol

CC1C(=O)NC1CCl + ClCl -> Cl + O=C1NC(CCl)C1CCl; broken H-C in CC1C(=O)NC1CCl 423.4, Cl-Cl in ClCl 242.0; formed H-Cl in Cl 431.1, C-Cl in O=C1NC(CCl)C1CCl 351.7; ΔH 665.4 - 782.8 = -117.4 kJ/mol